**Conformers of C#C[C@H]1C[C@]2(O)[C@@H](CCC[C@H]2N(C)C)[C@H]1NO, calculated (isolated molecules, atoms numbered as in the SMILES, hydrogens last, ±0.004 eV)**

conformer	shape	ΔE (eV)
1	C4-C5-O6-H22 138°; C10-C11-N12-C13 47°; C7-C15-N16-O17 -173°; C15-N16-O17-H39 -109°; C4 on C5 axial; O6 on C5 equatorial; C15 on C7 equatorial; N12 on C11 axial; hydrogen bond O6-H···N12 1.92 Å	0.000
2	C4-C5-O6-H22 82°; C10-C11-N12-C13 -20°; C7-C15-N16-O17 -87°; C15-N16-O17-H39 125°; hydrogen bond O6-H···N12 2.11 Å	0.088
3	C4-C5-O6-H22 107°; C10-C11-N12-C13 -35°; C7-C15-N16-O17 -50°; C15-N16-O17-H39 -124°; hydrogen bond O6-H···N12 1.92 Å	0.121
4	C4-C5-O6-H22 56°; C10-C11-N12-C13 30°; C7-C15-N16-O17 64°; C15-N16-O17-H39 -136°	0.205
5	C4-C5-O6-H22 64°; C10-C11-N12-C13 -150°; C7-C15-N16-O17 -90°; C15-N16-O17-H39 125°	0.214